# Calculated proton affinities (gas phase, 298.15 K, from a machine-learned potential, ±0.5 kcal/mol)

## C=Cc1cccnc1C(C)C

ion formed	atom	proton affinity (kcal/mol)
C=Cc1ccc[nH+]c1C(C)C	N	230.7

## C=Cc1cccnc1C=O

ion formed	atom	proton affinity (kcal/mol)
C=Cc1ccc[nH+]c1C=O	N	221.2
C=Cc1cccnc1C=[OH+]	O	205.6

## C=Cc1cccnc1CO

ion formed	atom	proton affinity (kcal/mol)
C=Cc1ccc[nH+]c1CO	N	229.4

## C=Cc1cccnc1Cc1ccccc1

ion formed	atom	proton affinity (kcal/mol)
C=Cc1ccc[nH+]c1Cc1ccccc1	N	233.5